**Geometry and vibrations (computed, gas phase, Å, at the energy minimum)**

**C[C@@H](CC(=O)[C@H]1C[C@@H]2SCNC[C@@H]2CN1)[C@H](O)c1nnns1, C13H21N5O2S2**

Frequencies (harmonic, cm-1): 18, 19, 34, 44, 56, 79, 88, 124, 135, 143, 166, 196, 213, 236, 261, 269, 285, 297, 307, 326, 341, 359, 396, 425, 434, 459, 495, 515, 528, 560, 568, 599, 628, 636, 660, 664, 682, 696, 730, 748, 765, 780, 790, 819, 850, 868, 901, 911, 923, 932, 957, 964, 991, 1000, 1034, 1041, 1059, 1061, 1088, 1094, 1104, 1129, 1135, 1143, 1175, 1178, 1188, 1203, 1211, 1221, 1252, 1255, 1267, 1277, 1282, 1298, 1305, 1308, 1320, 1333, 1339, 1349, 1370, 1374, 1375, 1389, 1401, 1408, 1413, 1419, 1424, 1470, 1475, 1486, 1491, 1494, 1500, 1503, 1505, 1508, 1521, 1744, 2998, 3017, 3024, 3029, 3032, 3036, 3040, 3042, 3046, 3049, 3062, 3076, 3089, 3094, 3098, 3103, 3128, 3141, 3522, 3537, 3722
Zero-point energy: 222.5 kcal/mol
Entropy at 298.15 K (vibrations below 60 cm^-1 counted as 60): 628.3 J/(mol K)
Rotational constants (GHz): 0.824, 0.085, 0.081

43
C13H21N5O2S2
C 0.4907 -0.3864 -2.9581
C 0.1808 -1.7981 -2.4734
C 0.3780 -1.9262 -0.9565
C -0.6108 -1.1808 -0.0898
O -1.8135 -1.2654 -0.2687
C -0.0631 -0.3229 1.0245
C 0.4063 1.0086 0.4038
C 0.8380 2.0015 1.4823
S 2.4208 1.4199 2.1873
C 2.3128 2.2305 3.8414
N 1.5220 3.4236 3.8496
C 0.1008 3.1715 3.6387
C -0.2639 2.1588 2.5295
C -0.6671 0.7924 3.0837
N -1.0574 -0.1694 2.0644
C -1.2327 -2.2238 -2.9259
O -1.7660 -3.2896 -2.1674
C -1.2254 -2.7018 -4.3455
N -0.8067 -2.0090 -5.3724
N -0.9168 -2.7201 -6.5261
N -1.3935 -3.9004 -6.4019
S -1.7628 -4.2436 -4.8063
H 0.3937 -0.3173 -4.0388
H 1.5059 -0.1007 -2.6830
H -0.1988 0.3316 -2.5089
H 0.8937 -2.4910 -2.9273
H 0.2922 -2.9761 -0.6644
H 1.3912 -1.6082 -0.7084
H 0.8111 -0.8227 1.4514
H 1.2238 0.8407 -0.3007
H -0.4266 1.4481 -0.1540
H 1.0267 2.9660 1.0081
H 3.3392 2.4440 4.1278
H 1.8884 1.5262 4.5559
H 1.8773 4.0811 3.1687
H -0.3178 2.8171 4.5849
H -0.3649 4.1334 3.4307
H -1.1363 2.5507 1.9937
H 0.1640 0.3641 3.6501
H -1.5000 0.9108 3.7774
H -1.9478 0.0700 1.6449
H -1.8940 -1.3548 -2.8675
H -2.0914 -2.8823 -1.3538

**C[C@@](CC(=O)C1CCC1)(O[C@@H]1CCCN1)S(=O)(=O)Nc1ncns1, C14H22N4O4S2**

Frequencies (harmonic, cm-1): 14, 24, 32, 50, 57, 59, 71, 74, 89, 106, 116, 135, 136, 175, 198, 207, 230, 241, 260, 280, 288, 293, 308, 317, 339, 356, 384, 433, 462, 516, 540, 554, 565, 569, 606, 621, 638, 654, 663, 673, 687, 731, 772, 784, 796, 815, 846, 868, 877, 898, 902, 914, 917, 927, 932, 940, 946, 965, 967, 976, 1007, 1024, 1029, 1042, 1052, 1082, 1107, 1112, 1129, 1135, 1152, 1164, 1194, 1210, 1211, 1220, 1229, 1236, 1252, 1254, 1260, 1278, 1278, 1280, 1280, 1293, 1304, 1309, 1327, 1346, 1362, 1374, 1394, 1400, 1410, 1424, 1451, 1458, 1463, 1484, 1492, 1494, 1495, 1497, 1507, 1508, 1517, 1524, 1572, 1771, 3047, 3057, 3061, 3062, 3066, 3071, 3073, 3076, 3078, 3082, 3106, 3112, 3118, 3125, 3128, 3130, 3139, 3140, 3143, 3165, 3225, 3446
Zero-point energy: 234.2 kcal/mol
Entropy at 298.15 K (vibrations below 60 cm^-1 counted as 60): 684.4 J/(mol K)
Rotational constants (GHz): 0.225, 0.209, 0.164

46
C14H22N4O4S2
C -1.4862 -2.2441 -1.5475
C -0.9065 -1.4654 -0.3803
C 0.4226 -2.0230 0.1142
C 1.5898 -1.6981 -0.8127
O 1.5226 -1.8046 -2.0168
C 2.8251 -1.2303 -0.1039
C 3.9834 -0.6460 -0.9272
C 4.1371 0.4515 0.1496
C 2.7098 0.1281 0.6467
O -0.6490 -0.1079 -0.6718
C -1.6992 0.7300 -1.1039
C -1.3210 1.5234 -2.3499
C -2.1419 2.8201 -2.2198
C -2.7266 2.7625 -0.7854
N -1.9696 1.7310 -0.0643
S -2.1199 -1.5830 1.0179
O -1.7930 -2.7250 1.8131
O -3.4215 -1.4036 0.4635
N -1.8520 -0.2492 1.9357
C -0.7915 -0.1225 2.8081
N -0.2259 1.0402 3.0211
C 0.7376 0.8677 3.9721
N 0.9556 -0.3154 4.4865
S -0.1178 -1.3694 3.7911
H -2.4251 -1.8143 -1.8851
H -1.6808 -3.2718 -1.2419
H -0.7528 -2.2417 -2.3496
H 0.6498 -1.6253 1.1019
H 0.3468 -3.1061 0.2158
H 3.1525 -2.0111 0.5875
H 4.8360 -1.2896 -1.1255
H 3.6073 -0.2508 -1.8692
H 4.3284 1.4663 -0.1897
H 4.8821 0.1785 0.8947
H 1.9585 0.7655 0.1802
H 2.5359 0.0956 1.7202
H -2.6181 0.1628 -1.2555
H -0.2496 1.7194 -2.3032
H -1.5205 0.9700 -3.2649
H -1.5090 3.6954 -2.3490
H -2.9349 2.8785 -2.9620
H -2.6673 3.7077 -0.2534
H -3.7718 2.4563 -0.8105
H -1.0650 2.1140 0.2059
H -2.0928 0.6212 1.4257
H 1.3288 1.7127 4.2915

**C[C@@](CC(=O)[C@@H]1CCCN1)(Nc1nnno1)c1cc(NN)nnn1, C12H18N10O2**

Frequencies (harmonic, cm-1): 6, 36, 38, 51, 76, 82, 88, 109, 125, 128, 146, 159, 191, 204, 236, 246, 256, 268, 286, 296, 304, 332, 335, 353, 372, 434, 485, 500, 525, 538, 557, 578, 601, 642, 652, 663, 668, 697, 723, 734, 772, 777, 797, 806, 829, 850, 894, 898, 909, 914, 932, 938, 940, 970, 979, 987, 991, 1010, 1027, 1042, 1058, 1072, 1095, 1102, 1117, 1130, 1154, 1169, 1176, 1186, 1193, 1222, 1234, 1261, 1264, 1293, 1298, 1326, 1332, 1343, 1346, 1354, 1364, 1377, 1396, 1418, 1423, 1444, 1457, 1486, 1490, 1492, 1500, 1520, 1525, 1538, 1555, 1578, 1626, 1641, 1706, 1744, 2983, 3031, 3038, 3051, 3059, 3065, 3103, 3111, 3122, 3128, 3142, 3165, 3256, 3421, 3496, 3529, 3577, 3601
Zero-point energy: 210.0 kcal/mol
Entropy at 298.15 K (vibrations below 60 cm^-1 counted as 60): 642.4 J/(mol K)
Rotational constants (GHz): 0.342, 0.179, 0.137

42
C12H18N10O2
C -0.3044 0.4970 2.8434
C 0.2268 0.4826 1.4135
C -0.3072 1.7319 0.6975
C 0.2372 2.0414 -0.6847
O 1.4132 1.8845 -0.9598
C -0.7072 2.7485 -1.6410
C -1.8644 1.8602 -2.1410
C -1.3005 1.2898 -3.4365
C -0.5617 2.4973 -4.0025
N -0.0130 3.2151 -2.8364
N 1.6959 0.5814 1.4012
C 2.5090 -0.3028 1.9956
N 2.2261 -1.2262 2.8887
N 3.4394 -1.7975 3.1574
N 4.3763 -1.2958 2.5100
O 3.7983 -0.2598 1.6880
C -0.2065 -0.7772 0.6677
C -0.2753 -2.0159 1.2611
C -0.6180 -3.0571 0.4001
N -0.7518 -4.3491 0.7985
N -0.2712 -4.7138 2.0588
N -0.8683 -2.8478 -0.9043
N -0.8111 -1.6281 -1.3882
N -0.4850 -0.5989 -0.6368
H 0.0692 -0.3413 3.4223
H 0.0118 1.4172 3.3322
H -1.3933 0.4625 2.8269
H -1.3937 1.6707 0.6569
H -0.0557 2.5979 1.3172
H -1.1107 3.5896 -1.0626
H -2.7265 2.4947 -2.3500
H -2.1550 1.0968 -1.4255
H -2.0727 0.9060 -4.1006
H -0.6070 0.4805 -3.2071
H 0.2390 2.2337 -4.6909
H -1.2577 3.1496 -4.5343
H 0.9687 2.9938 -2.7293
H 2.0589 1.0245 0.5599
H -0.0504 -2.1974 2.2980
H -0.7905 -5.0264 0.0523
H 0.6239 -5.1798 1.9836
H -0.9348 -5.3321 2.5007

**C[C@@H](CC(=O)Nc1cccc(Cl)c1)C[N+](=O)[O-], C11H13ClN2O3**

Frequencies (harmonic, cm-1): 20, 30, 44, 64, 68, 113, 138, 156, 180, 192, 244, 261, 274, 290, 344, 376, 404, 428, 447, 463, 501, 549, 584, 619, 632, 677, 696, 714, 773, 774, 790, 851, 894, 897, 916, 923, 936, 962, 973, 985, 998, 1014, 1074, 1105, 1122, 1144, 1161, 1183, 1189, 1250, 1265, 1282, 1297, 1329, 1345, 1348, 1384, 1388, 1418, 1429, 1460, 1484, 1490, 1503, 1511, 1513, 1579, 1604, 1644, 1647, 1753, 3041, 3051, 3068, 3102, 3117, 3123, 3130, 3174, 3177, 3201, 3221, 3260, 3582
Zero-point energy: 147.7 kcal/mol
Entropy at 298.15 K (vibrations below 60 cm^-1 counted as 60): 542.0 J/(mol K)
Rotational constants (GHz): 0.885, 0.194, 0.169

30
C11H13ClN2O3
C -3.7450 -0.0465 1.4817
C -2.4244 -0.4931 0.8685
C -2.0312 0.4141 -0.3022
C -0.8123 -0.1200 -1.0271
O -0.8926 -1.0701 -1.7843
N 0.3499 0.5268 -0.7143
C 1.6557 0.2177 -1.1268
C 2.6963 0.9102 -0.5014
C 4.0113 0.6631 -0.8605
C 4.3141 -0.2729 -1.8435
C 3.2667 -0.9461 -2.4532
Cl 3.6200 -2.1135 -3.6829
C 1.9372 -0.7228 -2.1175
C -1.3244 -0.6235 1.9240
N -1.1013 0.6766 2.6245
O -1.6466 0.8460 3.6993
O -0.4079 1.5176 2.0555
H -4.0347 -0.6911 2.3103
H -3.6803 0.9742 1.8600
H -4.5323 -0.0765 0.7309
H -2.5381 -1.5038 0.4691
H -1.8807 1.4368 0.0436
H -2.8491 0.4144 -1.0208
H 0.2782 1.2075 0.0268
H 2.4677 1.6385 0.2658
H 4.8089 1.2026 -0.3706
H 5.3335 -0.4771 -2.1326
H 1.1442 -1.2632 -2.6044
H -1.6131 -1.3264 2.6983
H -0.3697 -0.8995 1.4839

**C[C@@H](CC(=O)Nc1cnsn1)S(N)(=O)=O, C6H10N4O3S2**

Frequencies (harmonic, cm-1): 31, 45, 62, 80, 116, 159, 161, 195, 208, 235, 283, 292, 320, 361, 381, 412, 419, 456, 509, 528, 559, 574, 621, 665, 695, 710, 723, 748, 809, 817, 854, 893, 907, 919, 940, 979, 1027, 1054, 1093, 1104, 1127, 1171, 1183, 1233, 1276, 1301, 1327, 1347, 1372, 1396, 1420, 1430, 1483, 1501, 1510, 1511, 1586, 1604, 1775, 3051, 3069, 3083, 3126, 3132, 3158, 3265, 3503, 3544, 3630
Zero-point energy: 115.9 kcal/mol
Entropy at 298.15 K (vibrations below 60 cm^-1 counted as 60): 509.6 J/(mol K)
Rotational constants (GHz): 1.033, 0.299, 0.254

25
C6H10N4O3S2
C 3.0724 -0.5472 1.1186
C 1.8291 -0.1406 0.3360
C 0.9433 -1.3619 0.0683
C -0.2463 -1.0696 -0.8190
O -0.1805 -1.0861 -2.0290
N -1.4031 -0.7728 -0.1307
C -2.4828 -0.1408 -0.7357
C -2.9608 -0.3417 -2.0634
N -4.0132 0.4007 -2.3454
S -4.3625 1.2823 -1.0241
N -3.1684 0.7515 -0.0459
S 0.9611 1.1226 1.2745
N 0.0215 1.8701 0.1591
O 0.0791 0.4508 2.1870
O 1.9365 2.0555 1.7384
H 3.7225 0.3054 1.2891
H 2.7972 -0.9731 2.0831
H 3.6149 -1.3020 0.5520
H 2.1033 0.3412 -0.6033
H 0.6286 -1.7831 1.0227
H 1.5515 -2.0958 -0.4570
H -1.3064 -0.6008 0.8614
H -2.5320 -1.0084 -2.7911
H 0.3575 2.8001 -0.0449
H -0.9623 1.8439 0.3991

**C[C@@H](CC(=O)O)[C@@H]1CCCN[C@H]1N, C9H18N2O2**

Frequencies (harmonic, cm-1): 31, 46, 98, 131, 163, 188, 206, 245, 264, 270, 329, 351, 368, 403, 441, 455, 473, 484, 551, 574, 591, 646, 701, 789, 846, 873, 882, 898, 911, 925, 952, 962, 975, 1005, 1051, 1060, 1084, 1110, 1131, 1139, 1173, 1182, 1187, 1200, 1225, 1253, 1285, 1301, 1318, 1325, 1333, 1363, 1371, 1374, 1385, 1394, 1398, 1415, 1425, 1430, 1478, 1480, 1490, 1497, 1502, 1506, 1513, 1660, 1805, 2926, 3002, 3018, 3021, 3026, 3034, 3041, 3063, 3073, 3080, 3091, 3108, 3115, 3121, 3482, 3498, 3582, 3762
Zero-point energy: 174.3 kcal/mol
Entropy at 298.15 K (vibrations below 60 cm^-1 counted as 60): 469.8 J/(mol K)
Rotational constants (GHz): 1.017, 0.597, 0.519

31
C9H18N2O2
C -1.7757 -0.1907 2.1513
C -1.3445 -0.3742 0.6975
C -2.0609 0.6675 -0.1660
C -2.1140 0.3345 -1.6295
O -2.2692 -0.7689 -2.0904
O -2.0161 1.4287 -2.4100
C 0.1903 -0.3558 0.5743
C 0.8162 1.0007 0.9105
C 2.3384 0.9216 0.8890
C 2.8114 0.3757 -0.4526
N 2.1869 -0.8913 -0.8103
C 0.7309 -0.8309 -0.7820
N 0.2675 -2.1723 -1.0856
H -1.2422 -0.8820 2.8029
H -1.5818 0.8227 2.5039
H -2.8438 -0.3788 2.2605
H -1.6874 -1.3597 0.3778
H -3.1069 0.7232 0.1488
H -1.6448 1.6642 -0.0344
H -2.1089 1.1207 -3.3209
H 0.5588 -1.0915 1.2996
H 0.4989 1.7458 0.1740
H 0.4702 1.3502 1.8840
H 2.6817 0.2596 1.6891
H 2.7754 1.9054 1.0718
H 3.8924 0.2391 -0.4624
H 2.5719 1.0954 -1.2406
H 2.4707 -1.6129 -0.1546
H 0.4517 -0.0905 -1.5500
H -0.7075 -2.1546 -1.3574
H 0.7904 -2.5010 -1.8883